**Effects of one substituent (calculated, isolated molecules, 298.15 K, from a machine-learned potential, ±0.5 kcal/mol)**

Bond dissociation enthalpy:

substituent: molecule, product, bond dissociation enthalpy (kcal/mol)
dimethylamino: CC(=O)c1cccc2cc(N(C)C)[nH]c12, CC(=O)c1c[c]cc2cc(N(C)C)[nH]c12 + [H], 113.0
amino: CC(=O)c1cccc2cc(N)[nH]c12, CC(=O)c1c[c]cc2cc(N)[nH]c12 + [H], 113.1
acetamido: CC(=O)Nc1cc2cccc(C(C)=O)c2[nH]1, CC(=O)Nc1cc2c[c]cc(C(C)=O)c2[nH]1 + [H], 113.1
cyclopropyl: CC(=O)c1cccc2cc(C3CC3)[nH]c12, CC(=O)c1c[c]cc2cc(C3CC3)[nH]c12 + [H], 113.1
methoxy: COc1cc2cccc(C(C)=O)c2[nH]1, COc1cc2c[c]cc(C(C)=O)c2[nH]1 + [H], 113.1
hydroxy: CC(=O)c1cccc2cc(O)[nH]c12, CC(=O)c1c[c]cc2cc(O)[nH]c12 + [H], 113.1
aminomethyl: CC(=O)c1cccc2cc(CN)[nH]c12, CC(=O)c1c[c]cc2cc(CN)[nH]c12 + [H], 113.2
tert-butyl: CC(=O)c1cccc2cc(C(C)(C)C)[nH]c12, CC(=O)c1c[c]cc2cc(C(C)(C)C)[nH]c12 + [H], 113.2
isopropyl: CC(=O)c1cccc2cc(C(C)C)[nH]c12, CC(=O)c1c[c]cc2cc(C(C)C)[nH]c12 + [H], 113.2
ethyl: CCc1cc2cccc(C(C)=O)c2[nH]1, CCc1cc2c[c]cc(C(C)=O)c2[nH]1 + [H], 113.2
methyl: CC(=O)c1cccc2cc(C)[nH]c12, CC(=O)c1c[c]cc2cc(C)[nH]c12 + [H], 113.2
phenyl: CC(=O)c1cccc2cc(-c3ccccc3)[nH]c12, CC(=O)c1c[c]cc2cc(-c3ccccc3)[nH]c12 + [H], 113.2
methylthio: CSc1cc2cccc(C(C)=O)c2[nH]1, CSc1cc2c[c]cc(C(C)=O)c2[nH]1 + [H], 113.2
acetoxy: CC(=O)Oc1cc2cccc(C(C)=O)c2[nH]1, CC(=O)Oc1cc2c[c]cc(C(C)=O)c2[nH]1 + [H], 113.3
H: CC(=O)c1cccc2cc[nH]c12, CC(=O)c1c[c]cc2cc[nH]c12 + [H], 113.3
fluoro: CC(=O)c1cccc2cc(F)[nH]c12, CC(=O)c1c[c]cc2cc(F)[nH]c12 + [H], 113.3
vinyl: C=Cc1cc2cccc(C(C)=O)c2[nH]1, C=Cc1cc2c[c]cc(C(C)=O)c2[nH]1 + [H], 113.3
hydroxymethyl: CC(=O)c1cccc2cc(CO)[nH]c12, CC(=O)c1c[c]cc2cc(CO)[nH]c12 + [H], 113.3
bromo: CC(=O)c1cccc2cc(Br)[nH]c12, CC(=O)c1c[c]cc2cc(Br)[nH]c12 + [H], 113.4
chloro: CC(=O)c1cccc2cc(Cl)[nH]c12, CC(=O)c1c[c]cc2cc(Cl)[nH]c12 + [H], 113.4
mercapto: CC(=O)c1cccc2cc(S)[nH]c12, CC(=O)c1c[c]cc2cc(S)[nH]c12 + [H], 113.4
ethynyl: C#Cc1cc2cccc(C(C)=O)c2[nH]1, C#Cc1cc2c[c]cc(C(C)=O)c2[nH]1 + [H], 113.4
methoxycarbonyl: COC(=O)c1cc2cccc(C(C)=O)c2[nH]1, COC(=O)c1cc2c[c]cc(C(C)=O)c2[nH]1 + [H], 113.4
acetyl: CC(=O)c1cc2cccc(C(C)=O)c2[nH]1, CC(=O)c1cc2c[c]cc(C(C)=O)c2[nH]1 + [H], 113.4
carboxy: CC(=O)c1cccc2cc(C(=O)O)[nH]c12, CC(=O)c1c[c]cc2cc(C(=O)O)[nH]c12 + [H], 113.5
formyl: CC(=O)c1cccc2cc(C=O)[nH]c12, CC(=O)c1c[c]cc2cc(C=O)[nH]c12 + [H], 113.5
trifluoromethyl: CC(=O)c1cccc2cc(C(F)(F)F)[nH]c12, CC(=O)c1c[c]cc2cc(C(F)(F)F)[nH]c12 + [H], 113.5
methylsulfonyl: CC(=O)c1cccc2cc(S(C)(=O)=O)[nH]c12, CC(=O)c1c[c]cc2cc(S(C)(=O)=O)[nH]c12 + [H], 113.6
cyano: CC(=O)c1cccc2cc(C#N)[nH]c12, CC(=O)c1c[c]cc2cc(C#N)[nH]c12 + [H], 113.6
nitro: CC(=O)c1cccc2cc([N+](=O)[O-])[nH]c12, CC(=O)c1c[c]cc2cc([N+](=O)[O-])[nH]c12 + [H], 113.6

substituent: molecule, product, bond dissociation enthalpy (kcal/mol)
carbamoyl: CSCOc1cccc(C(N)=O)c1, CSCOc1[c]c(C(N)=O)ccc1 + [H], 109.4
dimethylamino: CSCOc1cccc(N(C)C)c1, CSCOc1[c]c(N(C)C)ccc1 + [H], 110.2
tert-butyl: CSCOc1cccc(C(C)(C)C)c1, CSCOc1[c]c(C(C)(C)C)ccc1 + [H], 110.4
methylthio: CSCOc1cccc(SC)c1, CSCOc1[c]c(SC)ccc1 + [H], 110.6
acetyl: CSCOc1cccc(C(C)=O)c1, CSCOc1[c]c(C(C)=O)ccc1 + [H], 111.1
isopropyl: CSCOc1cccc(C(C)C)c1, CSCOc1[c]c(C(C)C)ccc1 + [H], 111.1
vinyl: C=Cc1cccc(OCSC)c1, C=Cc1[c]c(OCSC)ccc1 + [H], 111.4
aminomethyl: CSCOc1cccc(CN)c1, CSCOc1[c]c(CN)ccc1 + [H], 111.5
phenyl: CSCOc1cccc(-c2ccccc2)c1, CSCOc1[c]c(-c2ccccc2)ccc1 + [H], 111.6
ethyl: CCc1cccc(OCSC)c1, CCc1[c]c(OCSC)ccc1 + [H], 111.7
methoxy: COc1cccc(OCSC)c1, COc1[c]c(OCSC)ccc1 + [H], 111.7
acetamido: CSCOc1cccc(NC(C)=O)c1, CSCOc1[c]c(NC(C)=O)ccc1 + [H], 111.7
mercapto: CSCOc1cccc(S)c1, CSCOc1[c]c(S)ccc1 + [H], 111.8
methyl: CSCOc1cccc(C)c1, CSCOc1[c]c(C)ccc1 + [H], 111.8
H: CSCOc1ccccc1, CSCOc1[c]cccc1 + [H], 112.0
cyclopropyl: CSCOc1cccc(C2CC2)c1, CSCOc1[c]c(C2CC2)ccc1 + [H], 112.1
acetoxy: CSCOc1cccc(OC(C)=O)c1, CSCOc1[c]c(OC(C)=O)ccc1 + [H], 112.2
hydroxymethyl: CSCOc1cccc(CO)c1, CSCOc1[c]c(CO)ccc1 + [H], 112.2
amino: CSCOc1cccc(N)c1, CSCOc1[c]c(N)ccc1 + [H], 112.5
formyl: CSCOc1cccc(C=O)c1, CSCOc1[c]c(C=O)ccc1 + [H], 112.6
bromo: CSCOc1cccc(Br)c1, CSCOc1[c]c(Br)ccc1 + [H], 112.8
trifluoromethyl: CSCOc1cccc(C(F)(F)F)c1, CSCOc1[c]c(C(F)(F)F)ccc1 + [H], 112.9
methoxycarbonyl: COC(=O)c1cccc(OCSC)c1, COC(=O)c1[c]c(OCSC)ccc1 + [H], 112.9
methylsulfonyl: CSCOc1cccc(S(C)(=O)=O)c1, CSCOc1[c]c(S(C)(=O)=O)ccc1 + [H], 113.0
carboxy: CSCOc1cccc(C(=O)O)c1, CSCOc1[c]c(C(=O)O)ccc1 + [H], 113.2
benzyl: CSCOc1cccc(Cc2ccccc2)c1, CSCOc1[c]c(Cc2ccccc2)ccc1 + [H], 113.2
cyano: CSCOc1cccc(C#N)c1, CSCOc1[c]c(C#N)ccc1 + [H], 113.2
ethynyl: C#Cc1cccc(OCSC)c1, C#Cc1[c]c(OCSC)ccc1 + [H], 113.2
chloro: CSCOc1cccc(Cl)c1, CSCOc1[c]c(Cl)ccc1 + [H], 113.6
nitro: CSCOc1cccc([N+](=O)[O-])c1, CSCOc1[c]c([N+](=O)[O-])ccc1 + [H], 113.8
fluoro: CSCOc1cccc(F)c1, CSCOc1[c]c(F)ccc1 + [H], 113.9
hydroxy: CSCOc1cccc(O)c1, CSCOc1[c]c(O)ccc1 + [H], 114.3

Proton affinity:

substituent: molecule, product, proton affinity (kcal/mol)
nitro: O=C1CCC([N+](=O)[O-])O1, O=[N+]([O-])C1CCC(=[OH+])O1, 187.1
cyano: N#CC1CCC(=O)O1, N#CC1CCC(=[OH+])O1, 189.2
trifluoromethyl: O=C1CCC(C(F)(F)F)O1, [OH+]=C1CCC(C(F)(F)F)O1, 191.2
fluoro: O=C1CCC(F)O1, [OH+]=C1CCC(F)O1, 192.3
chloro: O=C1CCC(Cl)O1, [OH+]=C1CCC(Cl)O1, 193.4
bromo: O=C1CCC(Br)O1, [OH+]=C1CCC(Br)O1, 193.6
methylsulfonyl: CS(=O)(=O)C1CCC(=O)O1, CS(=O)(=O)C1CCC(=[OH+])O1, 193.8
formyl: O=CC1CCC(=O)O1, O=CC1CCC(=[OH+])O1, 197.5
carboxy: O=C1CCC(C(=O)O)O1, O=C(O)C1CCC(=[OH+])O1, 199.1
ethynyl: C#CC1CCC(=O)O1, C#CC1CCC(=[OH+])O1, 199.6
mercapto: O=C1CCC(S)O1, [OH+]=C1CCC(S)O1, 199.7
carbamoyl: NC(=O)C1CCC(=O)O1, NC(=O)C1CCC(=[OH+])O1, 200.2
H: O=C1CCCO1, [OH+]=C1CCCO1, 200.4
hydroxy: O=C1CCC(O)O1, OC1CCC(=[OH+])O1, 200.7
acetyl: CC(=O)C1CCC(=O)O1, CC(=O)C1CCC(=[OH+])O1, 201.1
acetoxy: CC(=O)OC1CCC(=O)O1, CC(=O)OC1CCC(=[OH+])O1, 201.2
methoxycarbonyl: COC(=O)C1CCC(=O)O1, COC(=O)C1CCC(=[OH+])O1, 201.9
methylthio: CSC1CCC(=O)O1, CSC1CCC(=[OH+])O1, 202.6
methoxy: COC1CCC(=O)O1, COC1CCC(=[OH+])O1, 203.3
methyl: CC1CCC(=O)O1, CC1CCC(=[OH+])O1, 203.3
vinyl: C=CC1CCC(=O)O1, C=CC1CCC(=[OH+])O1, 203.4
ethyl: CCC1CCC(=O)O1, CCC1CCC(=[OH+])O1, 204.0
isopropyl: CC(C)C1CCC(=O)O1, CC(C)C1CCC(=[OH+])O1, 204.8
phenyl: O=C1CCC(c2ccccc2)O1, [OH+]=C1CCC(c2ccccc2)O1, 205.3
hydroxymethyl: O=C1CCC(CO)O1, OCC1CCC(=[OH+])O1, 205.3
tert-butyl: CC(C)(C)C1CCC(=O)O1, CC(C)(C)C1CCC(=[OH+])O1, 205.3
cyclopropyl: O=C1CCC(C2CC2)O1, [OH+]=C1CCC(C2CC2)O1, 205.8
aminomethyl: NCC1CCC(=O)O1, NCC1CCC(=[OH+])O1, 207.2
benzyl: O=C1CCC(Cc2ccccc2)O1, [OH+]=C1CCC(Cc2ccccc2)O1, 207.3
acetamido: CC(=O)NC1CCC(=O)O1, CC(=O)NC1CCC(=[OH+])O1, 208.5